Computed enthalpies of isomers (gas phase, 298.15 K):

C12H10F2O2 (±3 kJ/mol):

| isomer | ΔH relative to the lowest isomer listed (kJ/mol) |
| --- | --- |
| C=C/C=C(/C(=O)Oc1ccccc1)C(F)F | 0 |
| COc1ccc(-c2ccc(C(F)F)o2)cc1 | 4 |

C15H17NO (±1.1 kJ/mol):

| isomer | ΔH relative to the lowest isomer listed (kJ/mol) |
| --- | --- |
| C#CC/C=C/CO[C@H](C=C)c1ccc(N)cc1 | 0 |
| C#CC/C=C\CO[C@H](C=C)c1ccc(N)cc1 | 3 |

C4H4N2 (±0.7 kJ/mol):

| isomer | ΔH relative to the lowest isomer listed (kJ/mol) |
| --- | --- |
| N#C/C=C/C=N | 1 |
| N#C/C=C\C=N | 0 |